# Conformers (computed, isolated molecules, atoms numbered as in the SMILES, hydrogens last, ±0.4 kJ/mol)

## O=C(N[C@@H]1CCCNC1)N(c1cncs1)[C@H]1CC[C@H](O)CS1

conformer,shape,energy above the lowest (kJ/mol)
1,O1-C2-N3-C4 5°; C2-N3-C4-C5 -157°; O1-C2-N10-C11 178°; C2-N10-C11-C12 -86°; C2-N10-C16-C17 -70°; N3 on C4 equatorial; N10 on C16 axial; O20 on C19 axial,0.0
2,O1-C2-N3-C4 -2°; C2-N3-C4-C5 -162°; O1-C2-N10-C11 168°; C2-N10-C11-C12 90°; C2-N10-C16-C17 -61°; N3 on C4 axial; N10 on C16 equatorial; O20 on C19 equatorial,2.5
3,O1-C2-N3-C4 5°; C2-N3-C4-C5 -162°; O1-C2-N10-C11 178°; C2-N10-C11-C12 98°; C2-N10-C16-C17 137°,12.5
4,O1-C2-N3-C4 0°; C2-N3-C4-C5 -164°; O1-C2-N10-C11 -178°; C2-N10-C11-C12 91°; C2-N10-C16-C17 140°,13.7
5,O1-C2-N3-C4 6°; C2-N3-C4-C5 -161°; O1-C2-N10-C11 178°; C2-N10-C11-C12 97°; C2-N10-C16-C17 133°,18.4

## O=C(N[C@@H]1CCCNC1)N[C@H]1CCCc2scnc21

conformer,shape,energy above the lowest (kJ/mol)
1,O1-C2-N3-C4 -12°; C2-N3-C4-C5 -74°; O1-C2-N10-C11 -11°; C2-N10-C11-C12 78°; N3 on C4 equatorial,0.0
2,O1-C2-N3-C4 -12°; C2-N3-C4-C5 -76°; O1-C2-N10-C11 -12°; C2-N10-C11-C12 78°; N3 on C4 equatorial; hydrogen bond N10-H···N18 2.29 Å,1.2
3,O1-C2-N3-C4 166°; C2-N3-C4-C5 -74°; O1-C2-N10-C11 -14°; C2-N10-C11-C12 81°; N3 on C4 equatorial; hydrogen bond N10-H···N18 2.28 Å,3.1
4,O1-C2-N3-C4 -12°; C2-N3-C4-C5 -71°; O1-C2-N10-C11 -12°; C2-N10-C11-C12 79°; N3 on C4 axial; hydrogen bond N10-H···N18 2.28 Å,5.4
5,O1-C2-N3-C4 -7°; C2-N3-C4-C5 64°; O1-C2-N10-C11 -149°; C2-N10-C11-C12 143°; N3 on C4 equatorial; hydrogen bond N3-H···N18 2.03 Å,10.9

## O=C(N[C@@H]1CCCNC1)c1ccc2ccccc2c1

conformer,shape,energy above the lowest (kJ/mol)
1,O1-C2-N3-C4 4°; C2-N3-C4-C5 -161°; O1-C2-C10-C11 -25°; N3 on C4 equatorial,0.0
2,O1-C2-N3-C4 4°; C2-N3-C4-C5 -161°; O1-C2-C10-C11 158°; N3 on C4 equatorial,0.7
3,O1-C2-N3-C4 -2°; C2-N3-C4-C5 -154°; O1-C2-C10-C11 -158°; N3 on C4 equatorial,1.1
4,O1-C2-N3-C4 -5°; C2-N3-C4-C5 -160°; O1-C2-C10-C11 23°; N3 on C4 axial,2.0
5,O1-C2-N3-C4 -4°; C2-N3-C4-C5 -161°; O1-C2-C10-C11 -161°; N3 on C4 axial,2.8

## O=C(N[C@@H]1CCCNC1)c1cccc2c1CCCC2

conformer,shape,energy above the lowest (kJ/mol)
1,O1-C2-N3-C4 -2°; C2-N3-C4-C5 -82°; O1-C2-C10-C11 -133°; N3 on C4 equatorial,0.0
2,O1-C2-N3-C4 3°; C2-N3-C4-C5 -157°; O1-C2-C10-C11 129°; N3 on C4 equatorial,0.2
3,O1-C2-N3-C4 -2°; C2-N3-C4-C5 -107°; O1-C2-C10-C11 -131°; N3 on C4 equatorial,0.5
4,O1-C2-N3-C4 -3°; C2-N3-C4-C5 -85°; O1-C2-C10-C11 50°; N3 on C4 equatorial,5.9
5,O1-C2-N3-C4 -169°; C2-N3-C4-C5 -152°; O1-C2-C10-C11 76°; N3 on C4 equatorial,10.0

## O=C(N[C@@H]1CCCNC1)c1ccccc1

conformer,shape,energy above the lowest (kJ/mol)
1,O1-C2-N3-C4 0°; C2-N3-C4-C5 -154°; O1-C2-C10-C11 23°; N3 on C4 equatorial,0.0
2,O1-C2-N3-C4 4°; C2-N3-C4-C5 60°; O1-C2-C10-C11 154°; N3 on C4 equatorial,8.6
3,O1-C2-N3-C4 1°; C2-N3-C4-C5 69°; O1-C2-C10-C11 -157°; hydrogen bond N8-H···O1 2.18 Å,20.1
4,O1-C2-N3-C4 2°; C2-N3-C4-C5 -80°; O1-C2-C10-C11 154°,25.3
5,O1-C2-N3-C4 -3°; C2-N3-C4-C5 -162°; O1-C2-C10-C11 23°,27.3

## O=C(N[C@@H]1CCCNCC1)c1ccccn1

conformer,shape,energy above the lowest (kJ/mol)
1,O1-C2-N3-C4 -1°; C2-N3-C4-C5 -77°; O1-C2-C11-C12 -2°,0.0
2,O1-C2-N3-C4 -1°; C2-N3-C4-C5 -164°; O1-C2-C11-C12 1°,3.2
3,O1-C2-N3-C4 -1°; C2-N3-C4-C5 60°; O1-C2-C11-C12 0°,4.4
4,O1-C2-N3-C4 -2°; C2-N3-C4-C5 -81°; O1-C2-C11-C12 -2°,6.5
5,O1-C2-N3-C4 6°; C2-N3-C4-C5 -152°; O1-C2-C11-C12 2°,6.9